**Calculated tautomeric equilibria (gas phase, 298.15 K, ±0.3 to 0.6 kcal/mol)**

{"tautomer_a": "O=C(O)CNCF", "tautomer_b": "OC(O)=CNCF", "delta_h_a_to_b_kcal_per_mol": 23.0, "delta_g_a_to_b_kcal_per_mol": 23.3}
{"tautomer_a": "O=C(O)CNCc1ccccc1", "tautomer_b": "OC(O)=CNCc1ccccc1", "delta_h_a_to_b_kcal_per_mol": 21.9, "delta_g_a_to_b_kcal_per_mol": 21.8}
{"tautomer_a": "O=C(O)CNCl", "tautomer_b": "OC(O)=CNCl", "delta_h_a_to_b_kcal_per_mol": 20.1, "delta_g_a_to_b_kcal_per_mol": 20.1}
{"tautomer_a": "O=C(O)CNF", "tautomer_b": "OC(O)=CNF", "delta_h_a_to_b_kcal_per_mol": 18.4, "delta_g_a_to_b_kcal_per_mol": 18.7}
{"tautomer_a": "O=C(O)CNOC(F)(F)F", "tautomer_b": "OC(O)=CNOC(F)(F)F", "delta_h_a_to_b_kcal_per_mol": 19.9, "delta_g_a_to_b_kcal_per_mol": 20.1}
{"tautomer_a": "O=C(O)CNS", "tautomer_b": "OC(O)=CNS", "delta_h_a_to_b_kcal_per_mol": 25.8, "delta_g_a_to_b_kcal_per_mol": 25.5}
{"tautomer_a": "O=C(O)CN[N+](=O)[O-]", "tautomer_b": "O=[N+]([O-])NC=C(O)O", "delta_h_a_to_b_kcal_per_mol": 25.3, "delta_g_a_to_b_kcal_per_mol": 24.7}
{"tautomer_a": "O=C(O)CNc1ccc(Cl)cc1", "tautomer_b": "OC(O)C=Nc1ccc(Cl)cc1", "delta_h_a_to_b_kcal_per_mol": 21.9, "delta_g_a_to_b_kcal_per_mol": 21.8}
{"tautomer_a": "O=C(O)CNc1ccc(Cl)cc1", "tautomer_b": "OC(O)=CNc1ccc(Cl)cc1", "delta_h_a_to_b_kcal_per_mol": 21.5, "delta_g_a_to_b_kcal_per_mol": 21.5}
{"tautomer_a": "O=C(O)CNc1ccc(F)cc1", "tautomer_b": "OC(O)C=Nc1ccc(F)cc1", "delta_h_a_to_b_kcal_per_mol": 21.2, "delta_g_a_to_b_kcal_per_mol": 21.0}
{"tautomer_a": "O=C(O)CNc1ccc(F)cc1", "tautomer_b": "OC(O)=CNc1ccc(F)cc1", "delta_h_a_to_b_kcal_per_mol": 21.4, "delta_g_a_to_b_kcal_per_mol": 21.3}
{"tautomer_a": "O=C(O)CNc1ccc([N+](=O)[O-])cc1", "tautomer_b": "O=[N+]([O-])c1ccc(N=CC(O)O)cc1", "delta_h_a_to_b_kcal_per_mol": 24.2, "delta_g_a_to_b_kcal_per_mol": 23.9}
{"tautomer_a": "O=C(O)CNc1ccc([N+](=O)[O-])cc1", "tautomer_b": "O=[N+]([O-])c1ccc(NC=C(O)O)cc1", "delta_h_a_to_b_kcal_per_mol": 22.0, "delta_g_a_to_b_kcal_per_mol": 22.1}
{"tautomer_a": "O=C(O)CNc1ccccc1", "tautomer_b": "OC(O)=CNc1ccccc1", "delta_h_a_to_b_kcal_per_mol": 21.5, "delta_g_a_to_b_kcal_per_mol": 21.5}
{"tautomer_a": "O=C(O)CNc1ccccc1", "tautomer_b": "OC(O)C=Nc1ccccc1", "delta_h_a_to_b_kcal_per_mol": 21.6, "delta_g_a_to_b_kcal_per_mol": 21.4}
{"tautomer_a": "O=C(O)CNc1cccs1", "tautomer_b": "OC(O)C=Nc1cccs1", "delta_h_a_to_b_kcal_per_mol": 20.6, "delta_g_a_to_b_kcal_per_mol": 20.6}
{"tautomer_a": "O=C(O)CNc1cccs1", "tautomer_b": "OC(O)=CNc1cccs1", "delta_h_a_to_b_kcal_per_mol": 21.9, "delta_g_a_to_b_kcal_per_mol": 21.9}
{"tautomer_a": "O=C(O)CNc1cccs1", "tautomer_b": "O=C(O)CN=C1CC=CS1", "delta_h_a_to_b_kcal_per_mol": 5.8, "delta_g_a_to_b_kcal_per_mol": 5.8}
{"tautomer_a": "O=C(O)CNc1cccs1", "tautomer_b": "OC(O)=CN=C1CC=CS1", "delta_h_a_to_b_kcal_per_mol": 22.9, "delta_g_a_to_b_kcal_per_mol": 22.7}